Computed effects of one substituent (gas phase, 298.15 K, machine-learned potential, ±2 kJ/mol)

**Bond dissociation enthalpy**

{"substituent": "dimethylamino", "molecule": "CC(C)c1cccc(C(=O)CN(C)C)c1", "product": "CC(C)c1[c]ccc(C(=O)CN(C)C)c1 + [H]", "bond_dissociation_enthalpy_kj_per_mol": 469.1}
{"substituent": "fluoro", "molecule": "CC(C)c1cccc(C(=O)CF)c1", "product": "CC(C)c1[c]ccc(C(=O)CF)c1 + [H]", "bond_dissociation_enthalpy_kj_per_mol": 469.1}
{"substituent": "ethyl", "molecule": "CCCC(=O)c1cccc(C(C)C)c1", "product": "CCCC(=O)c1cc[c]c(C(C)C)c1 + [H]", "bond_dissociation_enthalpy_kj_per_mol": 469.2}
{"substituent": "cyclopropyl", "molecule": "CC(C)c1cccc(C(=O)CC2CC2)c1", "product": "CC(C)c1[c]ccc(C(=O)CC2CC2)c1 + [H]", "bond_dissociation_enthalpy_kj_per_mol": 469.2}
{"substituent": "tert-butyl", "molecule": "CC(C)c1cccc(C(=O)CC(C)(C)C)c1", "product": "CC(C)c1[c]ccc(C(=O)CC(C)(C)C)c1 + [H]", "bond_dissociation_enthalpy_kj_per_mol": 469.2}
{"substituent": "isopropyl", "molecule": "CC(C)CC(=O)c1cccc(C(C)C)c1", "product": "CC(C)CC(=O)c1cc[c]c(C(C)C)c1 + [H]", "bond_dissociation_enthalpy_kj_per_mol": 469.2}
{"substituent": "aminomethyl", "molecule": "CC(C)c1cccc(C(=O)CCN)c1", "product": "CC(C)c1[c]ccc(C(=O)CCN)c1 + [H]", "bond_dissociation_enthalpy_kj_per_mol": 469.2}
{"substituent": "methyl", "molecule": "CCC(=O)c1cccc(C(C)C)c1", "product": "CCC(=O)c1cc[c]c(C(C)C)c1 + [H]", "bond_dissociation_enthalpy_kj_per_mol": 469.2}
{"substituent": "acetoxy", "molecule": "CC(=O)OCC(=O)c1cccc(C(C)C)c1", "product": "CC(=O)OCC(=O)c1cc[c]c(C(C)C)c1 + [H]", "bond_dissociation_enthalpy_kj_per_mol": 469.3}
{"substituent": "amino", "molecule": "CC(C)c1cccc(C(=O)CN)c1", "product": "CC(C)c1[c]ccc(C(=O)CN)c1 + [H]", "bond_dissociation_enthalpy_kj_per_mol": 469.3}
{"substituent": "H", "molecule": "CC(=O)c1cccc(C(C)C)c1", "product": "CC(=O)c1cc[c]c(C(C)C)c1 + [H]", "bond_dissociation_enthalpy_kj_per_mol": 469.3}
{"substituent": "hydroxy", "molecule": "CC(C)c1cccc(C(=O)CO)c1", "product": "CC(C)c1[c]ccc(C(=O)CO)c1 + [H]", "bond_dissociation_enthalpy_kj_per_mol": 469.4}
{"substituent": "methylthio", "molecule": "CSCC(=O)c1cccc(C(C)C)c1", "product": "CSCC(=O)c1cc[c]c(C(C)C)c1 + [H]", "bond_dissociation_enthalpy_kj_per_mol": 469.4}
{"substituent": "hydroxymethyl", "molecule": "CC(C)c1cccc(C(=O)CCO)c1", "product": "CC(C)c1[c]ccc(C(=O)CCO)c1 + [H]", "bond_dissociation_enthalpy_kj_per_mol": 469.4}
{"substituent": "vinyl", "molecule": "C=CCC(=O)c1cccc(C(C)C)c1", "product": "C=CCC(=O)c1cc[c]c(C(C)C)c1 + [H]", "bond_dissociation_enthalpy_kj_per_mol": 469.4}
{"substituent": "acetamido", "molecule": "CC(=O)NCC(=O)c1cccc(C(C)C)c1", "product": "CC(=O)NCC(=O)c1cc[c]c(C(C)C)c1 + [H]", "bond_dissociation_enthalpy_kj_per_mol": 469.5}
{"substituent": "chloro", "molecule": "CC(C)c1cccc(C(=O)CCl)c1", "product": "CC(C)c1[c]ccc(C(=O)CCl)c1 + [H]", "bond_dissociation_enthalpy_kj_per_mol": 469.8}
{"substituent": "trifluoromethyl", "molecule": "CC(C)c1cccc(C(=O)CC(F)(F)F)c1", "product": "CC(C)c1[c]ccc(C(=O)CC(F)(F)F)c1 + [H]", "bond_dissociation_enthalpy_kj_per_mol": 470.0}
{"substituent": "carboxy", "molecule": "CC(C)c1cccc(C(=O)CC(=O)O)c1", "product": "CC(C)c1[c]ccc(C(=O)CC(=O)O)c1 + [H]", "bond_dissociation_enthalpy_kj_per_mol": 470.0}
{"substituent": "ethynyl", "molecule": "C#CCC(=O)c1cccc(C(C)C)c1", "product": "C#CCC(=O)c1cc[c]c(C(C)C)c1 + [H]", "bond_dissociation_enthalpy_kj_per_mol": 470.0}
{"substituent": "bromo", "molecule": "CC(C)c1cccc(C(=O)CBr)c1", "product": "CC(C)c1[c]ccc(C(=O)CBr)c1 + [H]", "bond_dissociation_enthalpy_kj_per_mol": 470.2}
{"substituent": "acetyl", "molecule": "CC(=O)CC(=O)c1cccc(C(C)C)c1", "product": "CC(=O)CC(=O)c1cc[c]c(C(C)C)c1 + [H]", "bond_dissociation_enthalpy_kj_per_mol": 470.5}
{"substituent": "formyl", "molecule": "CC(C)c1cccc(C(=O)CC=O)c1", "product": "CC(C)c1[c]ccc(C(=O)CC=O)c1 + [H]", "bond_dissociation_enthalpy_kj_per_mol": 470.5}
{"substituent": "methoxy", "molecule": "COCC(=O)c1cccc(C(C)C)c1", "product": "COCC(=O)c1cc[c]c(C(C)C)c1 + [H]", "bond_dissociation_enthalpy_kj_per_mol": 470.7}
{"substituent": "cyano", "molecule": "CC(C)c1cccc(C(=O)CC#N)c1", "product": "CC(C)c1[c]ccc(C(=O)CC#N)c1 + [H]", "bond_dissociation_enthalpy_kj_per_mol": 470.8}
{"substituent": "methylsulfonyl", "molecule": "CC(C)c1cccc(C(=O)CS(C)(=O)=O)c1", "product": "CC(C)c1[c]ccc(C(=O)CS(C)(=O)=O)c1 + [H]", "bond_dissociation_enthalpy_kj_per_mol": 470.9}
{"substituent": "phenyl", "molecule": "CC(C)c1cccc(C(=O)Cc2ccccc2)c1", "product": "CC(C)c1[c]ccc(C(=O)Cc2ccccc2)c1 + [H]", "bond_dissociation_enthalpy_kj_per_mol": 471.0}
{"substituent": "carbamoyl", "molecule": "CC(C)c1cccc(C(=O)CC(N)=O)c1", "product": "CC(C)c1[c]ccc(C(=O)CC(N)=O)c1 + [H]", "bond_dissociation_enthalpy_kj_per_mol": 471.0}
{"substituent": "mercapto", "molecule": "CC(C)c1cccc(C(=O)CS)c1", "product": "CC(C)c1[c]ccc(C(=O)CS)c1 + [H]", "bond_dissociation_enthalpy_kj_per_mol": 471.2}
{"substituent": "methoxycarbonyl", "molecule": "COC(=O)CC(=O)c1cccc(C(C)C)c1", "product": "COC(=O)CC(=O)c1cc[c]c(C(C)C)c1 + [H]", "bond_dissociation_enthalpy_kj_per_mol": 471.3}
{"substituent": "nitro", "molecule": "CC(C)c1cccc(C(=O)C[N+](=O)[O-])c1", "product": "CC(C)c1[c]ccc(C(=O)C[N+](=O)[O-])c1 + [H]", "bond_dissociation_enthalpy_kj_per_mol": 471.9}

{"substituent": "formyl", "molecule": "CP(C)COCC=O", "product": "CP(C)CO[CH]C=O + [H]", "bond_dissociation_enthalpy_kj_per_mol": 346.9}
{"substituent": "isopropenyl", "molecule": "C=C(C)COCP(C)C", "product": "C=C(C)[CH]OCP(C)C + [H]", "bond_dissociation_enthalpy_kj_per_mol": 348.6}
{"substituent": "4-methylphenyl", "molecule": "Cc1ccc(COCP(C)C)cc1", "product": "Cc1ccc([CH]OCP(C)C)cc1 + [H]", "bond_dissociation_enthalpy_kj_per_mol": 351.1}
{"substituent": "cyanomethyl", "molecule": "CP(C)COCCC#N", "product": "CP(C)CO[CH]CC#N + [H]", "bond_dissociation_enthalpy_kj_per_mol": 400.0}
{"substituent": "aminomethyl", "molecule": "CP(C)COCCN", "product": "CP(C)CO[CH]CN + [H]", "bond_dissociation_enthalpy_kj_per_mol": 400.4}
{"substituent": "propargyl", "molecule": "C#CCCOCP(C)C", "product": "C#CC[CH]OCP(C)C + [H]", "bond_dissociation_enthalpy_kj_per_mol": 402.9}
{"substituent": "H", "molecule": "COCP(C)C", "product": "[CH2]OCP(C)C + [H]", "bond_dissociation_enthalpy_kj_per_mol": 402.9}

**Proton affinity**

{"substituent": "nitro", "molecule": "O=[N+]([O-])c1ccc2nc(F)[nH]c2c1", "product": "O=[N+]([O-])c1ccc2[nH+]c(F)[nH]c2c1", "proton_affinity_kj_per_mol": 866.7}
{"substituent": "cyano", "molecule": "N#Cc1ccc2nc(F)[nH]c2c1", "product": "N#Cc1ccc2[nH+]c(F)[nH]c2c1", "proton_affinity_kj_per_mol": 869.3}
{"substituent": "methylsulfonyl", "molecule": "CS(=O)(=O)c1ccc2nc(F)[nH]c2c1", "product": "CS(=O)(=O)c1ccc2[nH+]c(F)[nH]c2c1", "proton_affinity_kj_per_mol": 879.9}
{"substituent": "trifluoromethyl", "molecule": "Fc1nc2ccc(C(F)(F)F)cc2[nH]1", "product": "Fc1[nH]c2cc(C(F)(F)F)ccc2[nH+]1", "proton_affinity_kj_per_mol": 881.9}
{"substituent": "formyl", "molecule": "O=Cc1ccc2nc(F)[nH]c2c1", "product": "O=Cc1ccc2[nH+]c(F)[nH]c2c1", "proton_affinity_kj_per_mol": 887.0}
{"substituent": "carboxy", "molecule": "O=C(O)c1ccc2nc(F)[nH]c2c1", "product": "O=C(O)c1ccc2[nH+]c(F)[nH]c2c1", "proton_affinity_kj_per_mol": 893.5}
{"substituent": "chloro", "molecule": "Fc1nc2ccc(Cl)cc2[nH]1", "product": "Fc1[nH]c2cc(Cl)ccc2[nH+]1", "proton_affinity_kj_per_mol": 895.5}
{"substituent": "bromo", "molecule": "Fc1nc2ccc(Br)cc2[nH]1", "product": "Fc1[nH]c2cc(Br)ccc2[nH+]1", "proton_affinity_kj_per_mol": 895.8}
{"substituent": "fluoro", "molecule": "Fc1ccc2nc(F)[nH]c2c1", "product": "Fc1ccc2[nH+]c(F)[nH]c2c1", "proton_affinity_kj_per_mol": 896.2}
{"substituent": "acetyl", "molecule": "CC(=O)c1ccc2nc(F)[nH]c2c1", "product": "CC(=O)c1ccc2[nH+]c(F)[nH]c2c1", "proton_affinity_kj_per_mol": 897.2}
{"substituent": "carbamoyl", "molecule": "NC(=O)c1ccc2nc(F)[nH]c2c1", "product": "NC(=O)c1ccc2[nH+]c(F)[nH]c2c1", "proton_affinity_kj_per_mol": 898.7}
{"substituent": "methoxycarbonyl", "molecule": "COC(=O)c1ccc2nc(F)[nH]c2c1", "product": "COC(=O)c1ccc2[nH+]c(F)[nH]c2c1", "proton_affinity_kj_per_mol": 901.4}
{"substituent": "ethynyl", "molecule": "C#Cc1ccc2nc(F)[nH]c2c1", "product": "C#Cc1ccc2[nH+]c(F)[nH]c2c1", "proton_affinity_kj_per_mol": 903.2}
{"substituent": "mercapto", "molecule": "Fc1nc2ccc(S)cc2[nH]1", "product": "Fc1[nH]c2cc(S)ccc2[nH+]1", "proton_affinity_kj_per_mol": 908.1}
{"substituent": "H", "molecule": "Fc1nc2ccccc2[nH]1", "product": "Fc1[nH]c2ccccc2[nH+]1", "proton_affinity_kj_per_mol": 911.1}
{"substituent": "acetoxy", "molecule": "CC(=O)Oc1ccc2nc(F)[nH]c2c1", "product": "CC(=O)Oc1ccc2[nH+]c(F)[nH]c2c1", "proton_affinity_kj_per_mol": 913.4}
{"substituent": "vinyl", "molecule": "C=Cc1ccc2nc(F)[nH]c2c1", "product": "C=Cc1ccc2[nH+]c(F)[nH]c2c1", "proton_affinity_kj_per_mol": 914.8}
{"substituent": "hydroxy", "molecule": "Oc1ccc2nc(F)[nH]c2c1", "product": "Oc1ccc2[nH+]c(F)[nH]c2c1", "proton_affinity_kj_per_mol": 915.2}
{"substituent": "methylthio", "molecule": "CSc1ccc2nc(F)[nH]c2c1", "product": "CSc1ccc2[nH+]c(F)[nH]c2c1", "proton_affinity_kj_per_mol": 918.0}
{"substituent": "phenyl", "molecule": "Fc1nc2ccc(-c3ccccc3)cc2[nH]1", "product": "Fc1[nH]c2cc(-c3ccccc3)ccc2[nH+]1", "proton_affinity_kj_per_mol": 919.1}
{"substituent": "methyl", "molecule": "Cc1ccc2nc(F)[nH]c2c1", "product": "Cc1ccc2[nH+]c(F)[nH]c2c1", "proton_affinity_kj_per_mol": 920.6}
{"substituent": "ethyl", "molecule": "CCc1ccc2nc(F)[nH]c2c1", "product": "CCc1ccc2[nH+]c(F)[nH]c2c1", "proton_affinity_kj_per_mol": 921.6}
{"substituent": "hydroxymethyl", "molecule": "OCc1ccc2nc(F)[nH]c2c1", "product": "OCc1ccc2[nH+]c(F)[nH]c2c1", "proton_affinity_kj_per_mol": 922.5}
{"substituent": "isopropyl", "molecule": "CC(C)c1ccc2nc(F)[nH]c2c1", "product": "CC(C)c1ccc2[nH+]c(F)[nH]c2c1", "proton_affinity_kj_per_mol": 923.2}
{"substituent": "acetamido", "molecule": "CC(=O)Nc1ccc2nc(F)[nH]c2c1", "product": "CC(=O)Nc1ccc2[nH+]c(F)[nH]c2c1", "proton_affinity_kj_per_mol": 923.3}
{"substituent": "methoxy", "molecule": "COc1ccc2nc(F)[nH]c2c1", "product": "COc1ccc2[nH+]c(F)[nH]c2c1", "proton_affinity_kj_per_mol": 923.4}
{"substituent": "cyclopropyl", "molecule": "Fc1nc2ccc(C3CC3)cc2[nH]1", "product": "Fc1[nH]c2cc(C3CC3)ccc2[nH+]1", "proton_affinity_kj_per_mol": 924.4}
{"substituent": "tert-butyl", "molecule": "CC(C)(C)c1ccc2nc(F)[nH]c2c1", "product": "CC(C)(C)c1ccc2[nH+]c(F)[nH]c2c1", "proton_affinity_kj_per_mol": 925.5}
{"substituent": "benzyl", "molecule": "Fc1nc2ccc(Cc3ccccc3)cc2[nH]1", "product": "Fc1[nH]c2cc(Cc3ccccc3)ccc2[nH+]1", "proton_affinity_kj_per_mol": 926.7}
{"substituent": "aminomethyl", "molecule": "NCc1ccc2nc(F)[nH]c2c1", "product": "NCc1ccc2[nH+]c(F)[nH]c2c1", "proton_affinity_kj_per_mol": 927.0}
{"substituent": "amino", "molecule": "Nc1ccc2nc(F)[nH]c2c1", "product": "Nc1ccc2[nH+]c(F)[nH]c2c1", "proton_affinity_kj_per_mol": 931.5}
{"substituent": "dimethylamino", "molecule": "CN(C)c1ccc2nc(F)[nH]c2c1", "product": "CN(C)c1ccc2[nH+]c(F)[nH]c2c1", "proton_affinity_kj_per_mol": 944.0}